Deprotonation enthalpies of NCC1CCOCC1, calculated (gas phase, 298.15 K, machine-learned potential, ±0.5 kcal/mol):

{"ion_formed": "[NH-]CC1CCOCC1", "atom": "N", "deprotonation_enthalpy_kcal_per_mol": 392.9}